# Bond lengths and angles, computed (gas phase, atoms numbered as in the SMILES, hydrogens last)

## C[Si](C)(C)[C@H]1[C@@H](O)S[C@]23CCC[C@H]2NC[C@H]13

bond: length (Å)
- C1-Si2: 1.873
- Si2-C3: 1.865
- Si2-C4: 1.868
- Si2-C5: 1.900
- C5-C6: 1.520
- C6-O7: 1.421
- C6-S8: 1.811
- S8-C9: 1.826
- C9-C10: 1.538
- C10-C11: 1.527
- C11-C12: 1.525
- C12-C13: 1.532
- C13-N14: 1.463
- N14-C15: 1.465
- C15-C16: 1.538
- C16-C5: 1.534
- C13-C9: 1.569
- C16-C9: 1.552
- C1-H17: 1.091
- C1-H18: 1.092
- C1-H19: 1.091
- C3-H20: 1.091
- C3-H21: 1.089
- C3-H22: 1.092
- C4-H23: 1.091
- C4-H24: 1.092
- C4-H25: 1.090
- C5-H26: 1.098
- C6-H27: 1.092
- O7-H28: 0.960
- C10-H29: 1.088
- C10-H30: 1.094
- C11-H31: 1.089
- C11-H32: 1.093
- C12-H33: 1.093
- C12-H34: 1.088
- C13-H35: 1.089
- N14-H36: 1.013
- C15-H37: 1.092
- C15-H38: 1.088
- C16-H39: 1.091

angle: value (degrees)
- C1-Si2-C3: 109.0
- C1-Si2-C4: 108.5
- C1-Si2-C5: 109.1
- C3-Si2-C4: 110.6
- C3-Si2-C5: 111.5
- C4-Si2-C5: 108.2
- Si2-C5-C6: 113.0
- Si2-C5-C16: 115.9
- C6-C5-C16: 105.9
- C5-C6-O7: 108.1
- C5-C6-S8: 105.4
- O7-C6-S8: 112.7
- C6-S8-C9: 93.6
- S8-C9-C10: 113.6

## CC(C)C1(/N=N/c2cccc3ccccc23)CCCC1

bond: length (Å)
- C1-C2: 1.525
- C2-C3: 1.526
- C2-C4: 1.536
- C4-N5: 1.478
- N5=N6: 1.244
- N6-C7: 1.429
- C7:C8: 1.375
- C8:C9: 1.408
- C9:C10: 1.372
- C10:C11: 1.416
- C11:C12: 1.418
- C12:C13: 1.370
- C13:C14: 1.413
- C14:C15: 1.371
- C15:C16: 1.418
- C4-C17: 1.535
- C17-C18: 1.543
- C18-C19: 1.539
- C19-C20: 1.526
- C20-C4: 1.539
- C16:C7: 1.423
- C16:C11: 1.420
- C1-H21: 1.089
- C1-H22: 1.089
- C1-H23: 1.090
- C2-H24: 1.095
- C3-H25: 1.091
- C3-H26: 1.089
- C3-H27: 1.090
- C8-H28: 1.080
- C9-H29: 1.081
- C10-H30: 1.082
- C12-H31: 1.082
- C13-H32: 1.081
- C14-H33: 1.081
- C15-H34: 1.080
- C17-H35: 1.087
- C17-H36: 1.091
- C18-H37: 1.089
- C18-H38: 1.090
- C19-H39: 1.090
- C19-H40: 1.089
- C20-H41: 1.093
- C20-H42: 1.089

angle: value (degrees)
- C1-C2-C3: 110.4
- C1-C2-C4: 113.1
- C3-C2-C4: 111.2
- C2-C4-N5: 107.0
- C2-C4-C17: 113.3
- C2-C4-C20: 113.5
- N5-C4-C17: 114.5
- N5-C4-C20: 105.4
- C17-C4-C20: 103.0
- C4-N5-N6: 114.5
- N5-N6-C7: 113.9
- N6-C7-C8: 122.5
- N6-C7-C16: 116.4
- C8-C7-C16: 121.1

## CCN(NC(F)(F)F)[C@]1(CC)C[C@]1(C#N)CC

bond: length (Å)
- C1-C2: 1.516
- C2-N3: 1.468
- N3-N4: 1.428
- N4-C5: 1.406
- C5-F6: 1.329
- C5-F7: 1.349
- C5-F8: 1.332
- N3-C9: 1.448
- C9-C10: 1.518
- C10-C11: 1.525
- C9-C12: 1.499
- C12-C13: 1.513
- C13-C14: 1.445
- C14#N15: 1.158
- C13-C16: 1.516
- C16-C17: 1.522
- C13-C9: 1.534
- C1-H18: 1.088
- C1-H19: 1.089
- C1-H20: 1.090
- C2-H21: 1.095
- C2-H22: 1.087
- N4-H23: 1.011
- C10-H24: 1.091
- C10-H25: 1.090
- C11-H26: 1.092
- C11-H27: 1.088
- C11-H28: 1.090
- C12-H29: 1.080
- C12-H30: 1.079
- C16-H31: 1.088
- C16-H32: 1.091
- C17-H33: 1.090
- C17-H34: 1.090
- C17-H35: 1.089

angle: value (degrees)
- C1-C2-N3: 111.7
- C2-N3-N4: 108.8
- C2-N3-C9: 114.3
- N4-N3-C9: 112.9
- N3-N4-C5: 112.0
- N4-C5-F6: 110.7
- N4-C5-F7: 115.7
- N4-C5-F8: 108.4
- F6-C5-F7: 105.9
- F6-C5-F8: 109.1
- F7-C5-F8: 106.7
- N3-C9-C10: 118.1
- N3-C9-C12: 116.6
- N3-C9-C13: 115.2

## CCN(NC(F)(F)F)[C@]1(CC)C[C@@]1(C#N)CC

bond: length (Å)
- C1-C2: 1.516
- C2-N3: 1.468
- N3-N4: 1.406
- N4-C5: 1.401
- C5-F6: 1.343
- C5-F7: 1.333
- C5-F8: 1.333
- N3-C9: 1.457
- C9-C10: 1.514
- C10-C11: 1.524
- C9-C12: 1.487
- C12-C13: 1.519
- C13-C14: 1.444
- C14#N15: 1.159
- C13-C16: 1.516
- C16-C17: 1.522
- C13-C9: 1.540
- C1-H18: 1.088
- C1-H19: 1.087
- C1-H20: 1.089
- C2-H21: 1.088
- C2-H22: 1.096
- N4-H23: 1.012
- C10-H24: 1.089
- C10-H25: 1.091
- C11-H26: 1.090
- C11-H27: 1.089
- C11-H28: 1.088
- C12-H29: 1.078
- C12-H30: 1.081
- C16-H31: 1.092
- C16-H32: 1.089
- C17-H33: 1.090
- C17-H34: 1.089
- C17-H35: 1.090

angle: value (degrees)
- C1-C2-N3: 113.3
- C2-N3-N4: 112.4
- C2-N3-C9: 112.9
- N4-N3-C9: 113.4
- N3-N4-C5: 114.1
- N4-C5-F6: 116.0
- N4-C5-F7: 108.2
- N4-C5-F8: 110.6
- F6-C5-F7: 107.0
- F6-C5-F8: 105.9
- F7-C5-F8: 108.9
- N3-C9-C10: 111.3
- N3-C9-C12: 119.7
- N3-C9-C13: 120.4

## O=C(O)N(O)C1CC1

bond: length (Å)
- O1=C2: 1.215
- C2-O3: 1.343
- C2-N4: 1.359
- N4-O5: 1.410
- N4-C6: 1.423
- C6-C7: 1.497
- C7-C8: 1.499
- C8-C6: 1.499
- O3-H9: 0.964
- O5-H10: 0.973
- C6-H11: 1.082
- C7-H12: 1.078
- C7-H13: 1.078
- C8-H14: 1.078
- C8-H15: 1.078

angle: value (degrees)
- O1-C2-O3: 124.2
- O1-C2-N4: 122.9
- O3-C2-N4: 112.9
- C2-N4-O5: 112.3
- C2-N4-C6: 124.1
- O5-N4-C6: 112.0
- N4-C6-C7: 116.9
- N4-C6-C8: 116.0
- C7-C6-C8: 60.1
- C6-C7-C8: 60.0
- C7-C8-C6: 59.9